Effects of one substituent (calculated, gas phase, 298.15 K, machine-learned potential, ±0.6 kcal/mol):

**Bond dissociation enthalpy**

substituent: molecule, product, bond dissociation enthalpy (kcal/mol)
ethyl: CCCC(C)O, [CH2]C(O)CCC + [H], 102.1
hydroxymethyl: CC(O)CCO, [CH2]C(O)CCO + [H], 102.7
formyl: CC(O)CC=O, [CH2]C(O)CC=O + [H], 102.9
hydroxy: CC(O)CO, [CH2]C(O)CO + [H], 102.1
benzyl: CC(O)CCc1ccccc1, [CH2]C(O)CCc1ccccc1 + [H], 102.0

4-(trifluoromethyl)phenyl: C#CCC(CN)c1ccc(C(F)(F)F)cc1, C#C[CH]C(CN)c1ccc(C(F)(F)F)cc1 + [H], 88.9
fluoro: C#CCC(F)CN, C#C[CH]C(F)CN + [H], 90.4
4-fluorophenyl: C#CCC(CN)c1ccc(F)cc1, C#C[CH]C(CN)c1ccc(F)cc1 + [H], 89.3
4-nitrophenyl: C#CCC(CN)c1ccc([N+](=O)[O-])cc1, C#C[CH]C(CN)c1ccc([N+](=O)[O-])cc1 + [H], 88.9
amino: C#CCC(N)CN, C#C[CH]C(N)CN + [H], 89.9

**Proton affinity**

substituent: molecule, product, proton affinity (kcal/mol)
acetyl: CC(=O)C1CCN(C(C)C)C(=O)C1, CC(=O)C1CCN(C(C)C)C(=[OH+])C1, 226.5
aminomethyl: CC(C)N1CCC(CN)CC1=O, CC(C)N1CCC(CN)CC1=[OH+], 227.0
chloro: CC(C)N1CCC(Cl)CC1=O, CC(C)N1CCC(Cl)CC1=[OH+], 220.5
nitro: CC(C)N1CCC([N+](=O)[O-])CC1=O, CC(C)N1CCC([N+](=O)[O-])CC1=[OH+], 217.4
methoxycarbonyl: COC(=O)C1CCN(C(C)C)C(=O)C1, COC(=O)C1CCN(C(C)C)C(=[OH+])C1, 224.0